Computed reaction enthalpies from bond strengths (isolated molecules, 298.15 K, bond dissociation enthalpies in kcal/mol, machine-learned potential, ±0.8 kcal/mol)

CC(C)c1nc(S(C)(=O)=O)cc(C(N)=O)c1NOC(F)(F)F + C -> Cc1cc(S(C)(=O)=O)nc(C(C)C)c1NOC(F)(F)F + NC=O
Broken: C-C in CC(C)c1nc(S(C)(=O)=O)cc(C(N)=O)c1NOC(F)(F)F 100.9, C-H in C 104.7
Formed: C-C in Cc1cc(S(C)(=O)=O)nc(C(C)C)c1NOC(F)(F)F 104.0, C-H in NC=O 93.8
ΔH = 205.6 - 197.8 = 7.8 kcal/mol